Computed conformers of CS[C@H]1CCC[C@H](CC[C@H]2CS2)O1 (isolated molecules, atoms numbered as in the SMILES, hydrogens last, machine-learned potential, ±0.004 eV):

conformer,shape,ΔE (eV)
1,C1-S2-C3-C4 177°; C6-C7-C8-C9 177°; C7-C8-C9-C10 -177°; C8-C9-C10-C11 -153°; S2 on C3 axial; C8 on C7 equatorial,0.000
2,C1-S2-C3-C4 178°; C6-C7-C8-C9 60°; C7-C8-C9-C10 60°; C8-C9-C10-C11 80°; S2 on C3 axial; C8 on C7 equatorial,0.066
3,C1-S2-C3-C4 178°; C6-C7-C8-C9 90°; C7-C8-C9-C10 -64°; C8-C9-C10-C11 94°; S2 on C3 axial; C8 on C7 equatorial,0.116
4,C1-S2-C3-C4 75°; C6-C7-C8-C9 -63°; C7-C8-C9-C10 -178°; C8-C9-C10-C11 -153°; S2 on C3 axial; C8 on C7 equatorial,0.169
5,C1-S2-C3-C4 77°; C6-C7-C8-C9 166°; C7-C8-C9-C10 66°; C8-C9-C10-C11 79°; S2 on C3 axial; C8 on C7 equatorial,0.175